A relaxed molecule: calculated positions (Å); atoms in the order of the SMILES, hydrogens last

## COC[C@@H](C(=O)OC)c1ccccc1

atom x y z
C1 -3.197 -2.199 -0.687
O2 -2.219 -1.661 0.172
C3 -1.584 -0.543 -0.401
C4 -0.414 -0.171 0.491
C5 0.598 -1.297 0.477
O6 0.922 -1.916 -0.505
O7 1.130 -1.494 1.689
C8 2.150 -2.499 1.731
C9 0.240 1.114 0.031
C10 0.876 1.187 -1.209
C11 1.448 2.380 -1.634
C12 1.393 3.512 -0.828
C13 0.763 3.445 0.409
C14 0.191 2.251 0.836
H15 -2.747 -2.543 -1.622
H16 -3.970 -1.460 -0.919
H17 -3.651 -3.042 -0.174
H18 -1.218 -0.782 -1.404
H19 -2.278 0.303 -0.474
H20 -0.772 -0.047 1.512
H21 1.750 -3.455 1.404
H22 2.468 -2.548 2.766
H23 2.978 -2.220 1.084
H24 0.938 0.303 -1.830
H25 1.941 2.424 -2.596
H26 1.839 4.439 -1.162
H27 0.719 4.318 1.045
H28 -0.295 2.198 1.801

Angles: C1–O2–C3 112°, O2–C3–C4 108°, C3–C4–C5 109°, C3–C4–C9 111°, C5–C4–C9 110°, C4–C5–O6 125°, C4–C5–O7 112°, O6–C5–O7 124°, C5–O7–C8 114°, C4–C9–C10 121°, C4–C9–C14 120°, C10–C9–C14 119°, C9–C10–C11 120°, C10–C11–C12 120°, C11–C12–C13 120°, C12–C13–C14 120°, C9–C14–C13 121°